**Bond lengths and angles, computed (gas phase, atoms numbered as in the SMILES, hydrogens last)**

**CC(=O)C[C@H](O)/C=C\C(=O)c1ccco1**

bond,length (Å)
C1-C2,1.503
C2=O3,1.216
C2-C4,1.512
C4-C5,1.527
C5-O6,1.418
C5-C7,1.496
C7=C8,1.341
C8-C9,1.475
C9=O10,1.224
C9-C11,1.467
C11:C12,1.363
C12:C13,1.423
C13:C14,1.360
C14:O15,1.352
O15:C11,1.367
C1-H16,1.090
C1-H17,1.085
C1-H18,1.091
C4-H19,1.090
C4-H20,1.094
C5-H21,1.092
O6-H22,0.964
C7-H23,1.084
C8-H24,1.080
C12-H25,1.075
C13-H26,1.075
C14-H27,1.074

angle,value (degrees)
C1-C2-O3,121.6
C1-C2-C4,116.4
O3-C2-C4,122.0
C2-C4-C5,112.5
C4-C5-O6,111.0
C4-C5-C7,110.9
O6-C5-C7,106.0
C5-C7-C8,127.9
C7-C8-C9,123.7
C8-C9-O10,123.5
C8-C9-C11,117.3
O10-C9-C11,119.2
C9-C11-C12,130.8
C9-C11-O15,119.1

**CC(=O)C[C@H](O)/C=C\C(=O)c1cccs1**

bond,length (Å)
C1-C2,1.503
C2=O3,1.216
C2-C4,1.512
C4-C5,1.527
C5-O6,1.418
C5-C7,1.496
C7=C8,1.341
C8-C9,1.476
C9=O10,1.225
C9-C11,1.471
C11:C12,1.376
C12:C13,1.414
C13:C14,1.370
C14:S15,1.704
S15:C11,1.719
C1-H16,1.091
C1-H17,1.090
C1-H18,1.085
C4-H19,1.094
C4-H20,1.090
C5-H21,1.092
O6-H22,0.964
C7-H23,1.084
C8-H24,1.080
C12-H25,1.079
C13-H26,1.078
C14-H27,1.077

angle,value (degrees)
C1-C2-O3,121.7
C1-C2-C4,116.4
O3-C2-C4,121.9
C2-C4-C5,112.4
C4-C5-O6,111.0
C4-C5-C7,110.9
O6-C5-C7,106.0
C5-C7-C8,128.1
C7-C8-C9,124.2
C8-C9-O10,122.6
C8-C9-C11,117.5
O10-C9-C11,119.9
C9-C11-C12,130.5
C9-C11-S15,118.1

**CC(=O)NC(=O)/C=C/[C@H](O)C#N**

bond,length (Å)
C1-C2,1.496
C2=O3,1.209
C2-N4,1.403
N4-C5,1.382
C5=O6,1.212
C5-C7,1.489
C7=C8,1.330
C8-C9,1.499
C9-O10,1.407
C9-C11,1.480
C11#N12,1.156
C1-H13,1.087
C1-H14,1.084
C1-H15,1.087
N4-H16,1.008
C7-H17,1.081
C8-H18,1.083
C9-H19,1.096
O10-H20,0.960

angle,value (degrees)
C1-C2-O3,123.9
C1-C2-N4,118.5
O3-C2-N4,117.6
C2-N4-C5,129.8
N4-C5-O6,124.1
N4-C5-C7,112.8
O6-C5-C7,123.1
C5-C7-C8,119.2
C7-C8-C9,123.3
C8-C9-O10,109.7
C8-C9-C11,109.8
O10-C9-C11,111.2
C9-C11-N12,178.3

**CC(=O)NC(=O)/C=C/[C@H](O)C(C)(C)C**

bond,length (Å)
C1-C2,1.496
C2=O3,1.210
C2-N4,1.400
N4-C5,1.386
C5=O6,1.213
C5-C7,1.485
C7=C8,1.334
C8-C9,1.498
C9-O10,1.419
C9-C11,1.543
C11-C12,1.527
C11-C13,1.527
C11-C14,1.526
C1-H15,1.087
C1-H16,1.084
C1-H17,1.087
N4-H18,1.008
C7-H19,1.083
C8-H20,1.084
C9-H21,1.098
O10-H22,0.959
C12-H23,1.090
C12-H24,1.092
C12-H25,1.090
C13-H26,1.088
C13-H27,1.092
C13-H28,1.090
C14-H29,1.090
C14-H30,1.090
C14-H31,1.089

angle,value (degrees)
C1-C2-O3,123.7
C1-C2-N4,118.5
O3-C2-N4,117.8
C2-N4-C5,129.8
N4-C5-O6,123.5
N4-C5-C7,112.9
O6-C5-C7,123.6
C5-C7-C8,119.9
C7-C8-C9,124.5
C8-C9-O10,112.0
C8-C9-C11,113.0
O10-C9-C11,107.7
C9-C11-C12,109.4
C9-C11-C13,108.2

**CC(=O)NC(=O)/C=C\[C@H](O)C1CCC1**

bond,length (Å)
C1-C2,1.496
C2=O3,1.209
C2-N4,1.404
N4-C5,1.381
C5=O6,1.219
C5-C7,1.480
C7=C8,1.339
C8-C9,1.513
C9-O10,1.416
C9-C11,1.506
C11-C12,1.542
C12-C13,1.545
C13-C14,1.546
C14-C11,1.546
C1-H15,1.084
C1-H16,1.087
C1-H17,1.087
N4-H18,1.008
C7-H19,1.083
C8-H20,1.085
C9-H21,1.097
O10-H22,0.965
C11-H23,1.093
C12-H24,1.090
C12-H25,1.086
C13-H26,1.087
C13-H27,1.089
C14-H28,1.088
C14-H29,1.091

angle,value (degrees)
C1-C2-O3,123.8
C1-C2-N4,118.7
O3-C2-N4,117.5
C2-N4-C5,130.0
N4-C5-O6,123.0
N4-C5-C7,113.1
O6-C5-C7,123.9
C5-C7-C8,123.6
C7-C8-C9,126.5
C8-C9-O10,111.3
C8-C9-C11,110.6
O10-C9-C11,107.8
C9-C11-C12,118.3
C9-C11-C14,118.0

**CC(=O)NC(=O)/C=C\[C@H](O)CC(=O)O**

bond,length (Å)
C1-C2,1.508
C2=O3,1.208
C2-N4,1.391
N4-C5,1.399
C5=O6,1.218
C5-C7,1.472
C7=C8,1.340
C8-C9,1.497
C9-O10,1.418
C9-C11,1.527
C11-C12,1.501
C12=O13,1.208
C12-O14,1.343
C1-H15,1.090
C1-H16,1.089
C1-H17,1.084
N4-H18,1.008
C7-H19,1.077
C8-H20,1.084
C9-H21,1.091
O10-H22,0.963
C11-H23,1.092
C11-H24,1.088
O14-H25,0.966

angle,value (degrees)
C1-C2-O3,123.1
C1-C2-N4,112.7
O3-C2-N4,124.2
C2-N4-C5,131.7
N4-C5-O6,117.3
N4-C5-C7,118.7
O6-C5-C7,124.0
C5-C7-C8,122.2
C7-C8-C9,128.4
C8-C9-O10,105.9
C8-C9-C11,110.6
O10-C9-C11,111.0
C9-C11-C12,111.3
C11-C12-O13,125.6